**Reaction energies (computed, gas phase, 298.15 K, machine-learned potential, ±0.03 eV)**

| reaction | heat of reaction (eV) |
| --- | --- |
| CC(C)c1ccc(OO)cc1Cl + Cl → CC(C)c1ccc(OO)cc1 + ClCl | 1.251 |
| CCC + Cc1ccc(OO)cc1 → CC(C)c1ccc(OO)cc1 + C | -0.169 |
| CC(C)(Cl)c1ccc(OO)cc1 + Cl → CC(C)c1ccc(OO)cc1 + ClCl | 1.364 |
| CC(C)c1ccc(OO)c([N+](=O)[O-])c1 + O → CC(C)c1ccc(OO)cc1 + O[N+](=O)[O-] | 1.186 |